## Conformers (computed, isolated molecules, atoms numbered as in the SMILES, hydrogens last, from a machine-learned potential, ±0.004 eV)

### C=C[C@@H](N/C=C/CCl)C(N)=O

conformer	shape	ΔE (eV)
1	C1-C2-C3-N4 125°; C2-C3-N4-C5 -165°; C3-N4-C5-C6 -16°; C5-C6-C7-Cl8 106°; C2-C3-C9-N10 -88°	0.000
2	C1-C2-C3-N4 -12°; C2-C3-N4-C5 -164°; C3-N4-C5-C6 -16°; C5-C6-C7-Cl8 107°; C2-C3-C9-N10 -97°	0.001
3	C1-C2-C3-N4 127°; C2-C3-N4-C5 -74°; C3-N4-C5-C6 -153°; C5-C6-C7-Cl8 108°; C2-C3-C9-N10 39°	0.034
4	C1-C2-C3-N4 15°; C2-C3-N4-C5 61°; C3-N4-C5-C6 13°; C5-C6-C7-Cl8 -109°; C2-C3-C9-N10 -160°	0.074
5	C1-C2-C3-N4 15°; C2-C3-N4-C5 59°; C3-N4-C5-C6 14°; C5-C6-C7-Cl8 110°; C2-C3-C9-N10 -163°	0.092

### C=C[C@@H](N/C=C\CCl)C(N)=O

conformer	shape	ΔE (eV)
1	C1-C2-C3-N4 11°; C2-C3-N4-C5 -162°; C3-N4-C5-C6 -159°; C5-C6-C7-Cl8 67°; C2-C3-C9-N10 -119°	0.000
2	C1-C2-C3-N4 127°; C2-C3-N4-C5 -71°; C3-N4-C5-C6 -166°; C5-C6-C7-Cl8 74°; C2-C3-C9-N10 42°	0.055
3	C1-C2-C3-N4 125°; C2-C3-N4-C5 -170°; C3-N4-C5-C6 163°; C5-C6-C7-Cl8 -69°; C2-C3-C9-N10 -88°	0.081
4	C1-C2-C3-N4 -133°; C2-C3-N4-C5 52°; C3-N4-C5-C6 159°; C5-C6-C7-Cl8 -67°; C2-C3-C9-N10 -114°	0.082
5	C1-C2-C3-N4 122°; C2-C3-N4-C5 -53°; C3-N4-C5-C6 175°; C5-C6-C7-Cl8 -74°; C2-C3-C9-N10 60°	0.090